Computed dissociation curves (gas phase, molecules kept rigid in the shapes that they have in contact, zero with the same shapes far apart, ±0.1 kcal/mol)

NC(N)=O (urea) and [SiH4], O···Si

{"distance_angstrom": 2.62, "interaction_energy_kcal_per_mol": -1.5}
{"distance_angstrom": 2.82, "interaction_energy_kcal_per_mol": -2.8}
{"distance_angstrom": 3.02, "interaction_energy_kcal_per_mol": -3.2}
{"distance_angstrom": 3.22, "interaction_energy_kcal_per_mol": -3.0}
{"distance_angstrom": 3.42, "interaction_energy_kcal_per_mol": -2.6}
{"distance_angstrom": 3.72, "interaction_energy_kcal_per_mol": -1.9}
{"distance_angstrom": 4.02, "interaction_energy_kcal_per_mol": -1.4}
{"distance_angstrom": 4.52, "interaction_energy_kcal_per_mol": -0.8}
{"distance_angstrom": 5.02, "interaction_energy_kcal_per_mol": -0.5}
{"distance_angstrom": 6.02, "interaction_energy_kcal_per_mol": -0.2}
{"distance_angstrom": 7.02, "interaction_energy_kcal_per_mol": -0.1}
{"distance_angstrom": 9.02, "interaction_energy_kcal_per_mol": 0.0}

O=CCCCO and Br (hydrogen bromide), O···Br

{"distance_angstrom": 2.88, "interaction_energy_kcal_per_mol": -3.3}
{"distance_angstrom": 3.08, "interaction_energy_kcal_per_mol": -6.5}
{"distance_angstrom": 3.28, "interaction_energy_kcal_per_mol": -7.3}
{"distance_angstrom": 3.48, "interaction_energy_kcal_per_mol": -6.8}
{"distance_angstrom": 3.68, "interaction_energy_kcal_per_mol": -6.0}
{"distance_angstrom": 3.98, "interaction_energy_kcal_per_mol": -4.5}
{"distance_angstrom": 4.28, "interaction_energy_kcal_per_mol": -3.2}
{"distance_angstrom": 4.78, "interaction_energy_kcal_per_mol": -1.7}
{"distance_angstrom": 5.28, "interaction_energy_kcal_per_mol": -0.9}
{"distance_angstrom": 6.28, "interaction_energy_kcal_per_mol": -0.2}
{"distance_angstrom": 7.28, "interaction_energy_kcal_per_mol": -0.1}
{"distance_angstrom": 9.28, "interaction_energy_kcal_per_mol": 0.0}

COCC[SiH3] and NC=O (formamide), O···H

{"distance_angstrom": 1.52, "interaction_energy_kcal_per_mol": -3.2}
{"distance_angstrom": 1.72, "interaction_energy_kcal_per_mol": -7.7}
{"distance_angstrom": 1.92, "interaction_energy_kcal_per_mol": -8.7}
{"distance_angstrom": 2.12, "interaction_energy_kcal_per_mol": -8.2}
{"distance_angstrom": 2.32, "interaction_energy_kcal_per_mol": -7.2}
{"distance_angstrom": 2.62, "interaction_energy_kcal_per_mol": -5.5}
{"distance_angstrom": 2.92, "interaction_energy_kcal_per_mol": -4.1}
{"distance_angstrom": 3.42, "interaction_energy_kcal_per_mol": -2.5}
{"distance_angstrom": 3.92, "interaction_energy_kcal_per_mol": -1.6}
{"distance_angstrom": 4.92, "interaction_energy_kcal_per_mol": -0.7}
{"distance_angstrom": 5.92, "interaction_energy_kcal_per_mol": -0.4}
{"distance_angstrom": 7.92, "interaction_energy_kcal_per_mol": -0.2}

C[SiH2]SC and O=c1cccc[nH]1 (2-pyridone), S···H

{"distance_angstrom": 2.02, "interaction_energy_kcal_per_mol": -4.2}
{"distance_angstrom": 2.22, "interaction_energy_kcal_per_mol": -7.8}
{"distance_angstrom": 2.42, "interaction_energy_kcal_per_mol": -8.7}
{"distance_angstrom": 2.62, "interaction_energy_kcal_per_mol": -8.2}
{"distance_angstrom": 2.82, "interaction_energy_kcal_per_mol": -7.3}
{"distance_angstrom": 3.12, "interaction_energy_kcal_per_mol": -5.7}
{"distance_angstrom": 3.42, "interaction_energy_kcal_per_mol": -4.3}
{"distance_angstrom": 3.92, "interaction_energy_kcal_per_mol": -2.7}
{"distance_angstrom": 4.42, "interaction_energy_kcal_per_mol": -1.7}
{"distance_angstrom": 5.42, "interaction_energy_kcal_per_mol": -0.8}
{"distance_angstrom": 6.42, "interaction_energy_kcal_per_mol": -0.4}
{"distance_angstrom": 8.42, "interaction_energy_kcal_per_mol": -0.2}